**Bond lengths and angles, calculated (gas phase, atoms numbered as in the SMILES, hydrogens last)**

COCN(C)c1ccccn1

bond,length (Å)
C1-O2,1.415
O2-C3,1.411
C3-N4,1.439
N4-C5,1.446
N4-C6,1.379
C6:C7,1.410
C7:C8,1.382
C8:C9,1.391
C9:C10,1.385
C10:N11,1.334
N11:C6,1.339

angle,value (degrees)
C1-O2-C3,112.5
O2-C3-N4,113.3
C3-N4-C5,116.3
C3-N4-C6,121.4
C5-N4-C6,119.5
N4-C6-C7,120.8
N4-C6-N11,117.4
C7-C6-N11,121.8
C6-C7-C8,118.6
C7-C8-C9,119.8
C8-C9-C10,117.2
C9-C10-N11,124.3
C10-N11-C6,118.2

COCN(C)c1cccnc1

bond,length (Å)
C1-O2,1.412
O2-C3,1.409
C3-N4,1.434
N4-C5,1.446
N4-C6,1.388
C6:C7,1.401
C7:C8,1.384
C8:C9,1.390
C9:N10,1.333
N10:C11,1.333
C11:C6,1.404

angle,value (degrees)
C1-O2-C3,112.3
O2-C3-N4,114.2
C3-N4-C5,119.2
C3-N4-C6,118.7
C5-N4-C6,119.2
N4-C6-C7,121.3
N4-C6-C11,121.7
C7-C6-C11,117.0
C6-C7-C8,118.9
C7-C8-C9,119.5
C8-C9-N10,122.6
C9-N10-C11,118.0
N10-C11-C6,124.0

COCN(C)c1nnsn1

bond,length (Å)
C1-O2,1.416
O2-C3,1.404
C3-N4,1.444
N4-C5,1.452
N4-C6,1.359
C6:N7,1.384
N7:N8,1.290
N8:S9,1.652
S9:N10,1.621
N10:C6,1.324

angle,value (degrees)
C1-O2-C3,112.7
O2-C3-N4,113.5
C3-N4-C5,117.3
C3-N4-C6,120.9
C5-N4-C6,117.4
N4-C6-N7,120.5
N4-C6-N10,122.6
N7-C6-N10,116.9
C6-N7-N8,111.1
N7-N8-S9,109.5
N8-S9-N10,96.7
S9-N10-C6,105.8

COCN(CC#CSC(F)(F)F)[C@@H]1SC[C@@]1(OC)S(N)(=O)=O

bond,length (Å)
C1-O2,1.412
O2-C3,1.418
C3-N4,1.431
N4-C5,1.466
C5-C6,1.461
C6#C7,1.211
C7-S8,1.681
S8-C9,1.814
C9-F10,1.329
C9-F11,1.330
C9-F12,1.328
N4-C13,1.428
C13-S14,1.864
S14-C15,1.832
C15-C16,1.534
C16-O17,1.396
O17-C18,1.428
C16-S19,1.815
S19-N20,1.627
S19=O21,1.429
S19=O22,1.429
C16-C13,1.544

angle,value (degrees)
C1-O2-C3,111.5
O2-C3-N4,109.3
C3-N4-C5,112.4
C3-N4-C13,115.8
C5-N4-C13,113.3
N4-C5-C6,110.8
C5-C6-C7,177.2
C6-C7-S8,175.9
C7-S8-C9,98.0
S8-C9-F10,112.6
S8-C9-F11,106.8
S8-C9-F12,112.9
F10-C9-F11,108.5
F10-C9-F12,107.4

COCN(CC#CSC(F)(F)F)[C@@H]1SC[C@]1(OC)S(N)(=O)=O

bond,length (Å)
C1-O2,1.414
O2-C3,1.423
C3-N4,1.423
N4-C5,1.458
C5-C6,1.469
C6#C7,1.211
C7-S8,1.680
S8-C9,1.813
C9-F10,1.327
C9-F11,1.329
C9-F12,1.331
N4-C13,1.442
C13-S14,1.828
S14-C15,1.828
C15-C16,1.541
C16-O17,1.390
O17-C18,1.428
C16-S19,1.827
S19-N20,1.619
S19=O21,1.434
S19=O22,1.428
C16-C13,1.552

angle,value (degrees)
C1-O2-C3,111.3
O2-C3-N4,107.6
C3-N4-C5,114.4
C3-N4-C13,121.1
C5-N4-C13,112.8
N4-C5-C6,112.9
C5-C6-C7,176.0
C6-C7-S8,177.4
C7-S8-C9,98.2
S8-C9-F10,112.9
S8-C9-F11,112.6
S8-C9-F12,106.9
F10-C9-F11,107.4
F10-C9-F12,108.5